Geometry, computed (gas phase, Å, at the energy minimum)

CCN1[C@H](O[C@H]([N+](=O)[O-])C(C)(C)C)OC[C@H]2CNCC[C@H]21, C14H27N3O4:

48
CCN1[C@H](O[C@H]([N+](=O)[O-])C(C)(C)C)OC[C@H]2CNCC[C@H]21
H 1.708 -1.030 -1.135
H 5.030 -0.115 1.420
C 3.523 -0.679 0.008
H -1.676 -0.400 -2.010
C 4.175 -2.011 -0.357
H 5.025 0.517 -0.968
N -0.894 -0.112 0.593
C 3.943 0.389 -1.004
C -3.728 1.984 -0.908
H 3.686 -0.993 2.157
H -2.959 -0.176 0.736
H 3.473 1.345 -0.781
C -2.220 0.181 0.017
H -1.321 1.115 2.282
H 3.482 0.696 1.685
C 1.999 -0.796 -0.110
H -2.556 -1.077 2.587
N -3.770 1.235 -2.157
H 0.069 0.233 -1.193
H 3.673 0.095 -2.020
H -4.572 1.728 -0.250
H 5.257 -1.883 -0.370
C 3.948 -0.247 1.409
H -3.940 -0.728 -2.835
C 0.114 0.585 -0.155
O 1.443 -1.952 1.876
H -4.589 1.501 -2.686
H -4.606 -0.482 -1.214
H 3.938 -2.791 0.366
H -1.156 2.009 -1.881
N 1.504 -2.023 0.662
C -2.432 1.697 -0.159
C -3.787 -0.199 -1.895
H -1.422 -0.765 3.893
C -0.848 0.157 2.040
H -1.283 3.412 -0.808
C -1.222 2.326 -0.835
C -2.457 -0.597 -1.276
H -3.799 3.050 -1.134
O 1.253 -3.014 -0.006
H -2.514 2.147 0.833
H 3.860 -2.354 -1.343
C -1.498 -0.968 2.825
O 1.397 0.349 0.359
H -0.997 -1.910 2.614
H -2.433 -1.663 -1.048
H 0.198 0.236 2.324
O -0.020 1.979 -0.148

Rotational constants (GHz): 0.572, 0.194, 0.182

CCN1[C@H](O[C@H]([N+](=O)[O-])C(C)(C)C)OC[C@H]2CNCC[C@@H]21, C14H27N3O4:

48
CCN1[C@H](O[C@H]([N+](=O)[O-])C(C)(C)C)OC[C@H]2CNCC[C@@H]21
C 4.225 -2.337 -1.001
C -1.793 -1.513 1.811
H -2.241 2.583 1.681
H -0.538 -0.991 -0.727
H -1.450 -2.211 1.049
H 3.395 0.844 0.054
H 4.602 -1.577 1.581
H -3.105 1.103 2.094
H 5.006 0.149 -0.184
H -0.635 1.884 -2.814
H 4.105 -2.181 -2.073
H -3.474 4.019 -0.242
O 1.230 -0.487 0.194
O 1.474 -3.395 -1.591
C 3.961 0.089 -0.487
H -2.637 0.199 -0.167
N -0.742 0.540 0.729
H -1.513 0.396 -2.408
C -2.024 1.037 0.215
C -3.089 2.492 -1.521
H 3.166 -2.603 1.544
H -4.694 2.877 1.383
H -1.802 -2.050 2.759
H 3.928 -3.360 -0.774
C 1.960 -1.312 -0.633
H 3.008 -0.878 1.890
H -3.665 1.656 -1.932
N 1.379 -2.731 -0.571
H -1.176 2.817 -0.594
H 1.863 -1.049 -1.686
C -2.841 1.767 1.270
H -2.905 3.187 -2.342
H -2.819 -1.226 1.584
C -0.008 -0.103 -0.327
C -0.869 -0.304 1.928
C 3.428 -1.315 -0.194
H 0.132 -0.636 2.189
C 3.550 -1.613 1.299
C -4.126 2.312 0.645
C -1.768 1.974 -0.962
O 0.885 -3.110 0.478
N -3.921 3.156 -0.526
H 3.903 0.313 -1.553
H -4.754 1.472 0.334
H 5.281 -2.231 -0.756
C -0.943 1.239 -1.993
H -1.206 0.343 2.736
O 0.254 0.765 -1.391

Rotational constants (GHz): 0.639, 0.174, 0.161